# Torsional energies, calculated (gas phase, the rest relaxed at each angle, atoms numbered as in the SMILES, hydrogens last, from a machine-learned potential, ±0.4 kJ/mol)

## C=C[C@@H](C)SC#N

C2-C3-S5-C6 angle (degrees): relative energy (kJ/mol)
0: 12
60: 0
120: 13
180: 2
240: 9
300: 2

## C/N=C/CO

N2-C3-C4-O5 angle (degrees): relative energy (kJ/mol)
0: 0
60: 17
120: 14
180: 20
240: 14
300: 17

## [SiH3]CC(=S)Br

Si1-C2-C3-S4 angle (degrees): relative energy (kJ/mol)
0: 6
60: 5
120: 3
180: 20
240: 3
300: 5

## CC(=N)C(F)(F)F

C1-C2-C4-F5 angle (degrees): relative energy (kJ/mol)
0: 9
60: 0
120: 9
180: 0
240: 9
300: 0

## N#CCC1C=COC=C1

C2-C3-C4-C5 angle (degrees): relative energy (kJ/mol)
0: 19
60: 0
120: 15
180: 0
240: 15
300: 0